Calculated conformers (isolated molecules, atoms numbered as in the SMILES, hydrogens last, ±0.004 eV)

CC[C@@H]1CC[C@@H](c2ccc(C#N)cc2)C1=O:

| conformer | shape | relative energy (eV) |
| --- | --- | --- |
| 1 | C1-C2-C3-C4 -66°; C5-C6-C7-C8 -2° | 0.000 |
| 2 | C1-C2-C3-C4 58°; C5-C6-C7-C8 -180° | 0.016 |
| 3 | C1-C2-C3-C4 -165°; C5-C6-C7-C8 68° | 0.042 |
| 4 | C1-C2-C3-C4 56°; C5-C6-C7-C8 5° | 0.075 |
| 5 | C1-C2-C3-C4 -175°; C5-C6-C7-C8 104° | 0.115 |

CC[C@@H]1CC[C@H](c2ccc(C#N)cc2)C1=O:

| conformer | shape | relative energy (eV) |
| --- | --- | --- |
| 1 | C1-C2-C3-C4 59°; C5-C6-C7-C8 175° | 0.000 |
| 2 | C1-C2-C3-C4 -74°; C5-C6-C7-C8 107° | 0.012 |
| 3 | C1-C2-C3-C4 -74°; C5-C6-C7-C8 0° | 0.012 |
| 4 | C1-C2-C3-C4 -177°; C5-C6-C7-C8 -180° | 0.025 |
| 5 | C1-C2-C3-C4 -178°; C5-C6-C7-C8 111° | 0.026 |

CC[C@@H]1CC[C@H](c2ccc(F)cc2)C1=O:

| conformer | shape | relative energy (eV) |
| --- | --- | --- |
| 1 | C1-C2-C3-C4 -64°; C5-C6-C7-C8 174° | 0.000 |
| 2 | C1-C2-C3-C4 59°; C5-C6-C7-C8 178° | 0.001 |
| 3 | C1-C2-C3-C4 -75°; C5-C6-C7-C8 102° | 0.017 |
| 4 | C1-C2-C3-C4 -73°; C5-C6-C7-C8 1° | 0.021 |
| 5 | C1-C2-C3-C4 56°; C5-C6-C7-C8 110° | 0.031 |

CC[C@@H]1CC[C@H](c2ccccc2)C1=O:

| conformer | shape | relative energy (eV) |
| --- | --- | --- |
| 1 | C1-C2-C3-C4 -64°; C5-C6-C7-C8 -7° | 0.000 |
| 2 | C1-C2-C3-C4 59°; C5-C6-C7-C8 -5° | 0.002 |
| 3 | C1-C2-C3-C4 -75°; C5-C6-C7-C8 106° | 0.016 |
| 4 | C1-C2-C3-C4 -178°; C5-C6-C7-C8 113° | 0.027 |
| 5 | C1-C2-C3-C4 -166°; C5-C6-C7-C8 -6° | 0.036 |

CN(C)[C@@H]1CC[C@@H](C(C)(C)C)C1=O:

| conformer | shape | relative energy (eV) |
| --- | --- | --- |
| 1 | C1-N2-C4-C5 -159°; C6-C7-C8-C9 -49° | 0.000 |
| 2 | C1-N2-C4-C5 -49°; C6-C7-C8-C9 72° | 0.006 |
| 3 | C1-N2-C4-C5 -179°; C6-C7-C8-C9 -177° | 0.079 |
| 4 | C1-N2-C4-C5 -170°; C6-C7-C8-C9 56° | 0.124 |
| 5 | C1-N2-C4-C5 -70°; C6-C7-C8-C9 56° | 0.173 |

CN(C)[C@@H]1CC[C@@H](C(F)(F)F)C1=O:

| conformer | shape | relative energy (eV) |
| --- | --- | --- |
| 1 | C1-N2-C4-C5 -159°; C6-C7-C8-F9 -175° | 0.000 |
| 2 | C1-N2-C4-C5 -49°; C6-C7-C8-F9 -175° | 0.005 |
| 3 | C1-N2-C4-C5 -176°; C6-C7-C8-F9 -180° | 0.011 |
| 4 | C1-N2-C4-C5 65°; C6-C7-C8-F9 179° | 0.077 |
| 5 | C1-N2-C4-C5 -71°; C6-C7-C8-F9 59° | 0.122 |